## Bond lengths and angles (computed, gas phase, atoms numbered as in the SMILES, hydrogens last)

### CC(=C=O)C[S@](C)=O

| bond | length (Å) |
| --- | --- |
| C1-C2 | 1.510 |
| C2=C3 | 1.315 |
| C3=O4 | 1.166 |
| C2-C5 | 1.496 |
| C5-S6 | 1.831 |
| S6-C7 | 1.792 |
| S6=O8 | 1.483 |

| angle | value (degrees) |
| --- | --- |
| C1-C2-C3 | 120.5 |
| C1-C2-C5 | 120.6 |
| C3-C2-C5 | 118.9 |
| C2-C3-O4 | 179.6 |
| C2-C5-S6 | 114.7 |
| C5-S6-C7 | 96.9 |
| C5-S6-O8 | 107.4 |
| C7-S6-O8 | 106.5 |

### CC(=C=O)C[SiH3]

| bond | length (Å) |
| --- | --- |
| C1-C2 | 1.507 |
| C2=C3 | 1.314 |
| C3=O4 | 1.168 |
| C2-C5 | 1.513 |
| C5-Si6 | 1.880 |

| angle | value (degrees) |
| --- | --- |
| C1-C2-C3 | 119.9 |
| C1-C2-C5 | 119.9 |
| C3-C2-C5 | 120.2 |
| C2-C3-O4 | 179.8 |
| C2-C5-Si6 | 112.5 |

### CC(=C=O)C[Si](C)(C)C

| bond | length (Å) |
| --- | --- |
| C1-C2 | 1.508 |
| C2=C3 | 1.313 |
| C3=O4 | 1.170 |
| C2-C5 | 1.509 |
| C5-Si6 | 1.884 |
| Si6-C7 | 1.868 |
| Si6-C8 | 1.867 |
| Si6-C9 | 1.868 |

| angle | value (degrees) |
| --- | --- |
| C1-C2-C3 | 118.8 |
| C1-C2-C5 | 119.5 |
| C3-C2-C5 | 121.7 |
| C2-C3-O4 | 179.9 |
| C2-C5-Si6 | 118.8 |
| C5-Si6-C7 | 106.9 |
| C5-Si6-C8 | 110.1 |
| C5-Si6-C9 | 109.9 |
| C7-Si6-C8 | 109.8 |
| C7-Si6-C9 | 109.8 |
| C8-Si6-C9 | 110.3 |

### CC(=C=O)c1ccc(C#N)cc1

| bond | length (Å) |
| --- | --- |
| C1-C2 | 1.508 |
| C2=C3 | 1.322 |
| C3=O4 | 1.161 |
| C2-C5 | 1.464 |
| C5:C6 | 1.398 |
| C6:C7 | 1.388 |
| C7:C8 | 1.393 |
| C8-C9 | 1.432 |
| C9#N10 | 1.159 |
| C8:C11 | 1.399 |
| C11:C12 | 1.381 |
| C12:C5 | 1.404 |

| angle | value (degrees) |
| --- | --- |
| C1-C2-C3 | 118.2 |
| C1-C2-C5 | 122.3 |
| C3-C2-C5 | 119.5 |
| C2-C3-O4 | 179.6 |
| C2-C5-C6 | 119.8 |
| C2-C5-C12 | 121.9 |
| C6-C5-C12 | 118.4 |
| C5-C6-C7 | 120.9 |
| C6-C7-C8 | 120.1 |
| C7-C8-C9 | 120.2 |
| C7-C8-C11 | 119.6 |
| C9-C8-C11 | 120.2 |
| C8-C9-N10 | 179.9 |
| C8-C11-C12 | 120.0 |

### CC(=C=O)c1ccc([N+](=O)[O-])cc1

| bond | length (Å) |
| --- | --- |
| C1-C2 | 1.509 |
| C2=C3 | 1.323 |
| C3=O4 | 1.161 |
| C2-C5 | 1.464 |
| C5:C6 | 1.405 |
| C6:C7 | 1.382 |
| C7:C8 | 1.389 |
| C8-N9 | 1.463 |
| N9=O10 | 1.223 |
| N9-O11 | 1.223 |
| C8:C12 | 1.383 |
| C12:C13 | 1.388 |
| C13:C5 | 1.399 |

| angle | value (degrees) |
| --- | --- |
| C1-C2-C3 | 118.2 |
| C1-C2-C5 | 122.4 |
| C3-C2-C5 | 119.4 |
| C2-C3-O4 | 179.6 |
| C2-C5-C6 | 121.9 |
| C2-C5-C13 | 119.7 |
| C6-C5-C13 | 118.5 |
| C5-C6-C7 | 121.1 |
| C6-C7-C8 | 118.8 |
| C7-C8-N9 | 119.1 |
| C7-C8-C12 | 121.8 |
| N9-C8-C12 | 119.1 |
| C8-N9-O10 | 117.7 |
| C8-N9-O11 | 117.6 |